Proton affinities (calculated, gas phase, 298.15 K, from a machine-learned potential, ±1.9 kJ/mol):

**CC(OO)C1CO1**

ion formed: atom; proton affinity (kJ/mol)
- CC(OO)C1C[OH+]1: O; 830

**CC(OO)N(C)C**

- CC(OO)[NH+](C)C: N; 950

**CC(OO)OC(F)(F)F**

- CC(OC(F)(F)F)[OH+]O: O; 717
- CC(O[OH2+])OC(F)(F)F: O; 702

**CC(OO)P(C)C**

- CC(OO)[PH+](C)C: P; 951
- CC([OH+]O)P(C)C: O; 783

**CC(OO)S(C)(=O)=O**

- CC(OO)S(C)(=O)=[OH+]: O; 807

**CC(OO)S(C)=O**

- CC(OO)S(C)=[OH+]: O; 888

**CC(OO)[Si](C)(C)C**

- CC([OH+]O)[Si](C)(C)C: O; 793

**CC(OO)c1ccc(C#N)cc1**

- CC(OO)c1ccc(C#[NH+])cc1: N; 826
- CC([OH+]O)c1ccc(C#N)cc1: O; 753
- CC(O[OH2+])c1ccc(C#N)cc1: O; 725